Calculated bond dissociation enthalpy by substituent (gas phase, 298.15 K, ±0.03 eV)

substituent: molecule, product, bond dissociation enthalpy (eV)
- vinyl: C=CC(NC(=O)c1ccccc1)C(=O)OC, C=CC(NC(=O)c1cc[c]cc1)C(=O)OC + [H], 4.886
- methyl: COC(=O)C(C)NC(=O)c1ccccc1, COC(=O)C(C)NC(=O)c1cc[c]cc1 + [H], 4.888
- methoxycarbonyl: COC(=O)C(NC(=O)c1ccccc1)C(=O)OC, COC(=O)C(NC(=O)c1cc[c]cc1)C(=O)OC + [H], 4.893
- ethyl: CCC(NC(=O)c1ccccc1)C(=O)OC, CCC(NC(=O)c1cc[c]cc1)C(=O)OC + [H], 4.894
- cyclopropyl: COC(=O)C(NC(=O)c1ccccc1)C1CC1, COC(=O)C(NC(=O)c1cc[c]cc1)C1CC1 + [H], 4.894
- acetyl: COC(=O)C(NC(=O)c1ccccc1)C(C)=O, COC(=O)C(NC(=O)c1cc[c]cc1)C(C)=O + [H], 4.894
- aminomethyl: COC(=O)C(CN)NC(=O)c1ccccc1, COC(=O)C(CN)NC(=O)c1cc[c]cc1 + [H], 4.894
- ethynyl: C#CC(NC(=O)c1ccccc1)C(=O)OC, C#CC(NC(=O)c1cc[c]cc1)C(=O)OC + [H], 4.895
- acetamido: COC(=O)C(NC(C)=O)NC(=O)c1ccccc1, COC(=O)C(NC(C)=O)NC(=O)c1cc[c]cc1 + [H], 4.895
- mercapto: COC(=O)C(S)NC(=O)c1ccccc1, COC(=O)C(S)NC(=O)c1cc[c]cc1 + [H], 4.896
- hydroxy: COC(=O)C(O)NC(=O)c1ccccc1, COC(=O)C(O)NC(=O)c1cc[c]cc1 + [H], 4.896
- amino: COC(=O)C(N)NC(=O)c1ccccc1, COC(=O)C(N)NC(=O)c1cc[c]cc1 + [H], 4.897
- methoxy: COC(=O)C(NC(=O)c1ccccc1)OC, COC(=O)C(NC(=O)c1cc[c]cc1)OC + [H], 4.897
- hydroxymethyl: COC(=O)C(CO)NC(=O)c1ccccc1, COC(=O)C(CO)NC(=O)c1cc[c]cc1 + [H], 4.899
- carbamoyl: COC(=O)C(NC(=O)c1ccccc1)C(N)=O, COC(=O)C(NC(=O)c1cc[c]cc1)C(N)=O + [H], 4.899
- bromo: COC(=O)C(Br)NC(=O)c1ccccc1, COC(=O)C(Br)NC(=O)c1cc[c]cc1 + [H], 4.899
- fluoro: COC(=O)C(F)NC(=O)c1ccccc1, COC(=O)C(F)NC(=O)c1cc[c]cc1 + [H], 4.900
- methylsulfonyl: COC(=O)C(NC(=O)c1ccccc1)S(C)(=O)=O, COC(=O)C(NC(=O)c1cc[c]cc1)S(C)(=O)=O + [H], 4.901
- methylthio: COC(=O)C(NC(=O)c1ccccc1)SC, COC(=O)C(NC(=O)c1cc[c]cc1)SC + [H], 4.907
- dimethylamino: COC(=O)C(NC(=O)c1ccccc1)N(C)C, COC(=O)C(NC(=O)c1cc[c]cc1)N(C)C + [H], 4.949

- methoxycarbonyl: COC(=O)CNCOC(C)=O, COC(=O)C[NH] + [CH2]OC(C)=O, 3.745
- hydroxymethyl: CC(=O)OCNCCO, [CH2]OC(C)=O + [NH]CCO, 3.761
- acetyl: CC(=O)CNCOC(C)=O, CC(=O)C[NH] + [CH2]OC(C)=O, 3.765
- carboxy: CC(=O)OCNCC(=O)O, [CH2]OC(C)=O + [NH]CC(=O)O, 3.783
- amino: CC(=O)OCNCN, [CH2]OC(C)=O + [NH]CN, 3.796
- tert-butyl: CC(=O)OCNCC(C)(C)C, [CH2]OC(C)=O + CC(C)(C)C[NH], 3.803
- vinyl: C=CCNCOC(C)=O, C=CC[NH] + [CH2]OC(C)=O, 3.821
- methyl: CCNCOC(C)=O, CC[NH] + [CH2]OC(C)=O, 3.826
- H: CNCOC(C)=O, C[NH] + [CH2]OC(C)=O, 3.826
- ethynyl: C#CCNCOC(C)=O, C#CC[NH] + [CH2]OC(C)=O, 3.842
- hydroxy: CC(=O)OCNCO, [CH2]OC(C)=O + [NH]CO, 3.844
- formyl: CC(=O)OCNCC=O, [CH2]OC(C)=O + [NH]CC=O, 3.844
- acetamido: CC(=O)NCNCOC(C)=O, CC(=O)NC[NH] + [CH2]OC(C)=O, 3.854
- benzyl: CC(=O)OCNCCc1ccccc1, [CH2]OC(C)=O + [NH]CCc1ccccc1, 3.859
- trifluoromethyl: CC(=O)OCNCC(F)(F)F, [CH2]OC(C)=O + [NH]CC(F)(F)F, 3.866
- methylsulfonyl: CC(=O)OCNCS(C)(=O)=O, [CH2]OC(C)=O + CS(=O)(=O)C[NH], 3.875
- phenyl: CC(=O)OCNCc1ccccc1, [CH2]OC(C)=O + [NH]Cc1ccccc1, 3.886
- cyano: CC(=O)OCNCC#N, [CH2]OC(C)=O + N#CC[NH], 3.911
- fluoro: CC(=O)OCNCF, [CH2]OC(C)=O + [NH]CF, 3.925
- bromo: CC(=O)OCNCBr, [CH2]OC(C)=O + [NH]CBr, 3.968

- chloromethyl: C=CC(CCl)OC(=O)Cc1ccc(C)cc1, C=[C]C(CCl)OC(=O)Cc1ccc(C)cc1 + [H], 4.704
- H: C=CCOC(=O)Cc1ccc(C)cc1, C=[C]COC(=O)Cc1ccc(C)cc1 + [H], 4.725
- cyclobutyl: C=CC(OC(=O)Cc1ccc(C)cc1)C1CCC1, C=[C]C(OC(=O)Cc1ccc(C)cc1)C1CCC1 + [H], 4.737
- isopropenyl: C=CC(OC(=O)Cc1ccc(C)cc1)C(=C)C, C=[C]C(OC(=O)Cc1ccc(C)cc1)C(=C)C + [H], 4.742
- acetamido: C=CC(NC(C)=O)OC(=O)Cc1ccc(C)cc1, C=[C]C(NC(C)=O)OC(=O)Cc1ccc(C)cc1 + [H], 4.772
- propynyl: C=CC(C#CC)OC(=O)Cc1ccc(C)cc1, C=[C]C(C#CC)OC(=O)Cc1ccc(C)cc1 + [H], 4.804